Distorted molecules, calculated positions (Å), relaxed positions (Å), forces (eV/Å, ±0.009) and work on the way back, half of force times distance (eV). Atoms in the order of the SMILES, hydrogens last

# C[C@H](C[SiH3])OC(=O)Cc1ccc(C(F)(F)F)cc1

33
positions, relaxed positions, forces, work
C 0.944 -3.836 1.233 0.978 -3.802 1.236 2.134 2.178 -0.136 0.073
C 0.813 -2.317 1.421 0.806 -2.312 1.431 0.211 -0.159 0.593 0.002
C -0.439 -1.938 2.214 -0.436 -1.931 2.217 -0.305 0.061 -0.926 -0.002
Si -0.773 -0.098 2.261 -0.762 -0.078 2.223 0.545 0.858 -1.020 0.031
O 0.684 -1.657 0.138 0.665 -1.675 0.134 -1.431 0.104 -0.183 0.013
C 1.747 -1.303 -0.537 1.800 -1.350 -0.503 5.244 -2.178 2.530 0.233
O 2.912 -1.596 -0.088 2.905 -1.585 -0.088 -3.486 1.297 -1.756 0.019
C 1.498 -0.650 -1.834 1.500 -0.645 -1.807 0.060 2.039 0.600 0.013
C 0.566 0.546 -1.620 0.586 0.536 -1.610 1.644 0.285 0.632 0.018
C -0.728 0.537 -2.066 -0.737 0.503 -2.044 -1.524 -2.000 -1.029 0.030
C -1.595 1.578 -1.847 -1.582 1.582 -1.820 1.604 1.234 1.521 0.033
C -1.087 2.687 -1.100 -1.104 2.705 -1.153 -3.414 -0.181 -2.151 0.084
C -2.036 3.876 -0.941 -2.007 3.882 -0.946 2.133 -0.510 0.157 0.029
F -2.001 4.683 -2.028 -2.012 4.698 -2.011 -0.309 -0.302 0.614 0.005
F -3.271 3.493 -0.724 -3.275 3.509 -0.741 -0.754 0.081 -0.126 0.003
F -1.621 4.588 0.118 -1.634 4.621 0.105 -0.404 0.473 -0.143 0.011
C 0.194 2.751 -0.714 0.215 2.753 -0.718 2.103 -0.084 1.172 0.020
C 1.040 1.664 -0.900 1.054 1.670 -0.949 0.033 -0.777 -1.116 0.025
H 1.069 -4.276 2.184 1.052 -4.294 2.205 -0.163 -0.600 1.076 0.018
H 0.128 -4.207 0.716 0.118 -4.210 0.706 -1.627 -0.848 -0.907 0.014
H 1.871 -4.021 0.690 1.883 -4.014 0.671 -0.130 -0.111 -0.163 0.000
H 1.715 -1.906 1.911 1.696 -1.891 1.899 -0.384 -0.254 -0.288 0.003
H -0.329 -2.257 3.236 -0.313 -2.276 3.246 0.028 -0.405 0.375 0.006
H -1.322 -2.438 1.761 -1.305 -2.454 1.809 0.437 0.142 0.395 0.012
H -1.392 0.408 0.977 -1.413 0.366 0.978 0.176 -0.286 0.535 0.004
H 0.543 0.647 2.397 0.525 0.635 2.380 -0.544 -0.346 0.090 0.006
H -1.666 0.253 3.363 -1.637 0.263 3.363 -0.132 -0.003 0.271 -0.002
H 1.063 -1.354 -2.475 1.038 -1.367 -2.481 -0.766 -1.018 -1.027 0.019
H 2.450 -0.327 -2.264 2.454 -0.341 -2.231 -0.155 -0.137 0.229 0.004
H -1.137 -0.394 -2.554 -1.113 -0.376 -2.547 0.615 1.117 0.396 0.019
H -2.605 1.529 -2.141 -2.609 1.548 -2.152 -0.910 0.055 -0.323 0.004
H 0.593 3.597 -0.179 0.582 3.625 -0.197 -0.175 0.238 0.003 0.004
H 2.089 1.695 -0.604 2.079 1.703 -0.603 -0.350 0.037 0.107 0.002

Sum of the work: 0.757 eV. Energy above the relaxed shape: 0.765 eV

# C/N=C(/C)CC#N

15
positions, relaxed positions, forces, work
C -1.676 -0.991 0.638 -1.703 -0.961 0.655 -2.822 3.646 4.246 0.129
N -0.627 -0.123 1.238 -0.646 -0.106 1.179 -1.002 -1.508 -0.921 0.024
C 0.158 0.338 0.372 0.180 0.414 0.368 1.379 3.149 2.173 0.130
C 1.308 1.292 0.946 1.302 1.262 0.878 -1.983 -0.139 -4.069 0.146
C 0.044 0.239 -1.108 0.133 0.227 -1.148 4.417 -1.416 0.095 0.203
C 0.760 -1.030 -1.533 0.838 -0.991 -1.546 0.339 0.132 -0.146 0.017
N 1.363 -1.983 -1.831 1.399 -1.961 -1.831 -0.681 0.897 0.302 -0.002
H -2.124 -1.517 1.504 -2.157 -1.497 1.483 -0.005 0.168 -0.780 0.010
H -2.470 -0.327 0.175 -2.481 -0.358 0.181 0.694 -0.691 0.641 0.009
H -1.407 -1.642 -0.054 -1.337 -1.691 -0.069 1.770 -2.965 -3.048 0.157
H 1.285 1.334 1.986 1.288 1.278 1.963 0.214 -0.280 1.518 -0.009
H 1.188 2.333 0.507 1.214 2.281 0.498 0.046 -1.194 0.523 0.029
H 2.151 0.849 0.448 2.259 0.868 0.531 1.114 0.150 0.535 0.084
H -0.878 0.163 -1.503 -0.894 0.163 -1.502 -3.353 0.068 -0.946 0.026
H 0.590 1.068 -1.555 0.608 1.074 -1.641 -0.127 -0.018 -0.123 0.004

Sum of the work: 0.958 eV. Energy above the relaxed shape: 0.955 eV

# COC(=O)[C@H]1C(=O)N[C@H]1OC

20
positions, relaxed positions, forces, work
C -2.344 -0.620 1.696 -2.344 -0.620 1.696 -0.029 -0.011 -0.024 0.000
O -0.946 -0.719 1.394 -0.946 -0.719 1.394 0.019 0.003 -0.002 0.000
C -0.375 0.431 1.041 -0.375 0.431 1.041 -0.051 0.038 0.018 0.000
O -0.950 1.490 0.987 -0.950 1.490 0.987 0.022 -0.034 0.016 0.000
C 1.071 0.258 0.669 1.071 0.258 0.669 -0.033 0.052 -0.001 0.000
C 1.707 -1.133 0.844 1.707 -1.133 0.844 0.055 -0.076 -0.021 0.000
O 2.056 -1.808 1.769 2.056 -1.808 1.769 -0.023 0.025 0.000 0.000
N 1.797 -1.292 -0.517 1.797 -1.292 -0.517 0.131 -0.044 0.184 0.000
C 1.274 0.003 -0.865 1.274 0.003 -0.865 0.807 -1.482 0.874 0.000
O 0.126 -0.090 -1.644 0.126 -0.090 -1.644 1.895 -0.012 1.309 0.000
C 0.027 1.215 -2.035 -0.236 1.160 -2.219 -7.533 -1.685 -5.202 1.516
H -2.644 -1.615 2.003 -2.644 -1.615 2.003 0.009 0.008 -0.004 0.000
H -2.504 0.098 2.495 -2.504 0.098 2.495 -0.001 0.002 0.010 0.000
H -2.893 -0.306 0.812 -2.893 -0.306 0.812 0.008 -0.004 0.015 0.000
H 1.656 1.076 1.080 1.656 1.076 1.080 -0.001 -0.009 -0.011 0.000
H 2.220 -2.009 -1.081 2.220 -2.009 -1.081 0.029 -0.019 -0.007 0.000
H 1.998 0.673 -1.337 1.998 0.673 -1.337 0.026 -0.100 0.035 0.000
H -0.480 1.892 -1.449 -0.480 1.892 -1.449 -0.092 1.501 2.078 0.000
H -1.109 0.975 -2.834 -1.109 0.975 -2.834 2.618 1.165 1.739 0.000
H 0.574 1.541 -2.846 0.574 1.541 -2.846 2.143 0.682 -1.005 0.000

Sum of the work: 1.516 eV. Energy above the relaxed shape: 2.002 eV

# CC(=O)/C=C/[C@H](O)Oc1ccccc1

26
positions, relaxed positions, forces, work
C -0.553 -4.499 0.604 -0.526 -4.529 0.592 1.560 -1.622 -0.359 0.048
C -1.772 -3.735 0.859 -1.779 -3.741 0.875 -2.454 -0.620 0.937 0.018
O -2.849 -4.281 1.127 -2.840 -4.290 1.095 0.970 0.074 -0.364 0.010
C -1.748 -2.294 0.874 -1.715 -2.259 0.883 1.007 1.775 -0.211 0.047
C -0.626 -1.606 0.604 -0.617 -1.555 0.603 0.500 1.012 -0.546 0.028
C -0.539 -0.073 0.595 -0.563 -0.055 0.605 -0.741 -0.476 0.640 0.008
O -1.808 0.540 0.702 -1.813 0.556 0.662 -0.111 -0.467 -1.320 0.023
O 0.191 0.301 -0.547 0.155 0.291 -0.559 -0.389 -0.178 0.201 0.007
C 0.670 1.598 -0.623 0.679 1.558 -0.638 0.000 -1.816 -0.885 0.043
C 0.366 2.579 0.251 0.396 2.582 0.258 -0.343 1.214 1.270 0.001
C 0.998 3.819 0.069 1.008 3.822 0.082 0.064 0.323 0.349 0.003
C 1.895 4.060 -0.954 1.876 4.047 -0.977 -0.547 -1.985 -0.819 0.028
C 2.148 3.014 -1.887 2.138 3.015 -1.874 0.124 0.893 0.477 0.003
C 1.521 1.801 -1.704 1.545 1.773 -1.707 0.803 -0.782 -1.335 0.023
H 0.243 -4.309 1.347 0.241 -4.302 1.332 -0.432 0.157 -0.319 0.003
H -0.759 -5.582 0.636 -0.765 -5.587 0.627 -0.141 0.546 0.079 -0.001
H -0.127 -4.307 -0.390 -0.126 -4.276 -0.388 -0.123 0.209 0.269 0.003
H -2.639 -1.722 1.135 -2.644 -1.766 1.138 0.058 -0.506 -0.052 0.011
H 0.339 -2.047 0.328 0.318 -2.043 0.360 -0.542 -0.174 0.193 0.008
H -0.044 0.256 1.511 -0.023 0.303 1.486 0.323 0.039 -0.058 0.005
H -2.309 0.276 -0.104 -2.322 0.251 -0.096 0.435 0.333 0.861 -0.004
H -0.339 2.427 1.079 -0.310 2.441 1.062 0.440 0.148 -0.557 0.012
H 0.785 4.596 0.787 0.788 4.618 0.779 -0.046 0.155 0.012 0.002
H 2.352 4.985 -1.131 2.339 5.014 -1.107 0.482 1.213 0.152 0.016
H 2.854 3.185 -2.715 2.811 3.175 -2.706 -0.520 -0.209 0.464 0.014
H 1.729 0.970 -2.425 1.743 0.958 -2.388 -0.373 0.743 0.925 0.010

Sum of the work: 0.369 eV. Energy above the relaxed shape: 0.367 eV